Calculated conformers (isolated molecules, atoms numbered as in the SMILES, hydrogens last, ±0.1 kcal/mol)

**CP(C)/C=C\c1cccc(CC#N)c1**

| conformer | shape | relative energy (kcal/mol) |
| --- | --- | --- |
| 1 | C1-P2-C4-C5 -163°; C4-C5-C6-C7 157°; C9-C10-C11-C12 12° | 0.00 |
| 2 | C1-P2-C4-C5 -60°; C4-C5-C6-C7 151°; C9-C10-C11-C12 -37° | 0.01 |
| 3 | C1-P2-C4-C5 -159°; C4-C5-C6-C7 151°; C9-C10-C11-C12 -78° | 0.26 |
| 4 | C1-P2-C4-C5 -166°; C4-C5-C6-C7 -24°; C9-C10-C11-C12 -23° | 0.39 |

**CC(C)(C)C[C@H]1CC[C@H]2CCCCCO[C@H]2C1**

| conformer | shape | relative energy (kcal/mol) |
| --- | --- | --- |
| 1 | C1-C2-C5-C6 -167°; C2-C5-C6-C7 -50°; C5 on C6 equatorial; C10 on C9 axial; O15 on C16 equatorial | 0.00 |
| 2 | C1-C2-C5-C6 50°; C2-C5-C6-C7 67° | 0.71 |
| 3 | C1-C2-C5-C6 -176°; C2-C5-C6-C7 90° | 1.46 |
| 4 | C1-C2-C5-C6 85°; C2-C5-C6-C7 171° | 1.63 |
| 5 | C1-C2-C5-C6 78°; C2-C5-C6-C7 -51°; C5 on C6 equatorial; C10 on C9 axial; O15 on C16 equatorial | 1.67 |